## Calculated proton affinities of CC(=O)CC1CCN1 (gas phase, 298.15 K, ±0.5 kcal/mol)

ion formed: atom | proton affinity (kcal/mol)
- CC(=O)CC1CC[NH2+]1: N | 233.4